## Effects of one substituent, computed (isolated molecules, 298.15 K, ±0.6 kcal/mol)

### Bond dissociation enthalpy

substituent,molecule,product,bond dissociation enthalpy (kcal/mol)
dihydroxyboryl,Cc1cccc(B(O)O)c1,Cc1cc[c]c(B(O)O)c1 + [H],110.5
trimethylsilyl,Cc1cccc([Si](C)(C)C)c1,Cc1cc[c]c([Si](C)(C)C)c1 + [H],111.0
silyl,Cc1cccc([SiH3])c1,Cc1cc[c]c([SiH3])c1 + [H],111.5
dimethylphosphino,Cc1cccc(P(C)C)c1,Cc1cc[c]c(P(C)C)c1 + [H],111.7
dimethylphosphoryl,Cc1cccc(P(C)(C)=O)c1,Cc1cc[c]c(P(C)(C)=O)c1 + [H],111.8
isopropyl,Cc1cccc(C(C)C)c1,Cc1cc[c]c(C(C)C)c1 + [H],112.2
cyclobutyl,Cc1cccc(C2CCC2)c1,Cc1cc[c]c(C2CCC2)c1 + [H],112.3
cyclopropyl,Cc1cccc(C2CC2)c1,Cc1cc[c]c(C2CC2)c1 + [H],112.3
4-aminophenyl,Cc1cccc(-c2ccc(N)cc2)c1,Cc1cc[c]c(-c2ccc(N)cc2)c1 + [H],112.7
aminomethyl,Cc1cccc(CN)c1,Cc1cc[c]c(CN)c1 + [H],112.7
4-methoxyphenyl,COc1ccc(-c2cccc(C)c2)cc1,COc1ccc(-c2[c]ccc(C)c2)cc1 + [H],112.7
4-methylphenyl,Cc1ccc(-c2cccc(C)c2)cc1,Cc1ccc(-c2[c]ccc(C)c2)cc1 + [H],112.8
benzyl,Cc1cccc(Cc2ccccc2)c1,Cc1cc[c]c(Cc2ccccc2)c1 + [H],112.8
fluoromethyl,Cc1cccc(CF)c1,Cc1cc[c]c(CF)c1 + [H],112.8
2-hydroxyethyl,Cc1cccc(CCO)c1,Cc1cc[c]c(CCO)c1 + [H],112.9
4-nitrophenyl,Cc1cccc(-c2ccc([N+](=O)[O-])cc2)c1,Cc1cc[c]c(-c2ccc([N+](=O)[O-])cc2)c1 + [H],112.9
methoxymethyl,COCc1cccc(C)c1,COCc1[c]ccc(C)c1 + [H],112.9
allyl,C=CCc1cccc(C)c1,C=CCc1[c]ccc(C)c1 + [H],113.0
2-furyl,Cc1cccc(-c2ccco2)c1,Cc1cc[c]c(-c2ccco2)c1 + [H],113.1
mercapto,Cc1cccc(S)c1,Cc1cc[c]c(S)c1 + [H],113.1
propargyl,C#CCc1cccc(C)c1,C#CCc1[c]ccc(C)c1 + [H],113.2
oxiranyl,Cc1cccc(C2CO2)c1,Cc1cc[c]c(C2CO2)c1 + [H],113.2
difluoromethyl,Cc1cccc(C(F)F)c1,Cc1cc[c]c(C(F)F)c1 + [H],113.4
diazomethyl,Cc1cccc(C=[N+]=[N-])c1,Cc1cc[c]c(C=[N+]=[N-])c1 + [H],113.4
formyl,Cc1cccc(C=O)c1,Cc1cc[c]c(C=O)c1 + [H],113.5
hydroxy,Cc1cccc(O)c1,Cc1cc[c]c(O)c1 + [H],113.5
dimethoxyphosphoryl,COP(=O)(OC)c1cccc(C)c1,COP(=O)(OC)c1[c]ccc(C)c1 + [H],113.6
methoxycarbonyl,COC(=O)c1cccc(C)c1,COC(=O)c1[c]ccc(C)c1 + [H],114.0
propynyl,CC#Cc1cccc(C)c1,CC#Cc1[c]ccc(C)c1 + [H],114.0
carboxy,Cc1cccc(C(=O)O)c1,Cc1cc[c]c(C(=O)O)c1 + [H],114.1
ethynyl,C#Cc1cccc(C)c1,C#Cc1[c]ccc(C)c1 + [H],114.2
nitrosooxy,Cc1cccc(ON=O)c1,Cc1cc[c]c(ON=O)c1 + [H],114.3
bromo,Cc1cccc(Br)c1,Cc1cc[c]c(Br)c1 + [H],114.3
trifluoromethyl,Cc1cccc(C(F)(F)F)c1,Cc1cc[c]c(C(F)(F)F)c1 + [H],114.4
hydroperoxy,Cc1cccc(OO)c1,Cc1cc[c]c(OO)c1 + [H],114.6
chloro,Cc1cccc(Cl)c1,Cc1cc[c]c(Cl)c1 + [H],114.8
cyano,Cc1cccc(C#N)c1,Cc1cc[c]c(C#N)c1 + [H],114.8
dimethoxyphosphoryloxy,COP(=O)(OC)Oc1cccc(C)c1,COP(=O)(OC)Oc1[c]ccc(C)c1 + [H],115.3
fluoro,Cc1cccc(F)c1,Cc1cc[c]c(F)c1 + [H],115.5
sulfooxy,Cc1cccc(OS(=O)(=O)O)c1,Cc1cc[c]c(OS(=O)(=O)O)c1 + [H],115.6

### Deprotonation enthalpy

substituent,molecule,product,deprotonation enthalpy (kcal/mol)
carboxy,NC(Cc1ccccc1)C(=O)NCC(=O)O,NC(Cc1ccccc1)C(=O)[N-]CC(=O)O,334.9
methylsulfonyl,CS(=O)(=O)CNC(=O)C(N)Cc1ccccc1,CS(=O)(=O)C[N-]C(=O)C(N)Cc1ccccc1,340.3
nitro,NC(Cc1ccccc1)C(=O)NC[N+](=O)[O-],NC(Cc1ccccc1)C(=O)[N-]C[N+](=O)[O-],341.1
cyano,N#CCNC(=O)C(N)Cc1ccccc1,N#CC[N-]C(=O)C(N)Cc1ccccc1,341.6
carbamoyl,NC(=O)CNC(=O)C(N)Cc1ccccc1,NC(=O)C[N-]C(=O)C(N)Cc1ccccc1,344.8
trifluoromethyl,NC(Cc1ccccc1)C(=O)NCC(F)(F)F,NC(Cc1ccccc1)C(=O)[N-]CC(F)(F)F,345.1
hydroxymethyl,NC(Cc1ccccc1)C(=O)NCCO,NC(Cc1ccccc1)C(=O)[N-]CCO,345.4
chloro,NC(Cc1ccccc1)C(=O)NCCl,NC(Cc1ccccc1)C(=O)[N-]CCl,345.6
acetyl,CC(=O)CNC(=O)C(N)Cc1ccccc1,CC(=O)C[N-]C(=O)C(N)Cc1ccccc1,345.9
acetamido,CC(=O)NCNC(=O)C(N)Cc1ccccc1,CC(=O)NC[N-]C(=O)C(N)Cc1ccccc1,346.0
formyl,NC(Cc1ccccc1)C(=O)NCC=O,NC(Cc1ccccc1)C(=O)[N-]CC=O,346.3
hydroxy,NC(Cc1ccccc1)C(=O)NCO,NC(Cc1ccccc1)C(=O)[N-]CO,347.7
acetoxy,CC(=O)OCNC(=O)C(N)Cc1ccccc1,CC(=O)OC[N-]C(=O)C(N)Cc1ccccc1,348.5
fluoro,NC(Cc1ccccc1)C(=O)NCF,NC(Cc1ccccc1)C(=O)[N-]CF,348.7
methoxycarbonyl,COC(=O)CNC(=O)C(N)Cc1ccccc1,COC(=O)C[N-]C(=O)C(N)Cc1ccccc1,349.9
2-furyl,NC(Cc1ccccc1)C(=O)NCc1ccco1,NC(Cc1ccccc1)C(=O)[N-]Cc1ccco1,350.1
mercapto,NC(Cc1ccccc1)C(=O)NCS,NC(Cc1ccccc1)C(=O)[N-]CS,350.4
ethynyl,C#CCNC(=O)C(N)Cc1ccccc1,C#CC[N-]C(=O)C(N)Cc1ccccc1,350.5
methylthio,CSCNC(=O)C(N)Cc1ccccc1,CSC[N-]C(=O)C(N)Cc1ccccc1,350.9
aminomethyl,NCCNC(=O)C(N)Cc1ccccc1,NCC[N-]C(=O)C(N)Cc1ccccc1,352.7
vinyl,C=CCNC(=O)C(N)Cc1ccccc1,C=CC[N-]C(=O)C(N)Cc1ccccc1,353.1
dimethylamino,CN(C)CNC(=O)C(N)Cc1ccccc1,CN(C)C[N-]C(=O)C(N)Cc1ccccc1,353.2
tert-butyl,CC(C)(C)CNC(=O)C(N)Cc1ccccc1,CC(C)(C)C[N-]C(=O)C(N)Cc1ccccc1,353.4
isopropyl,CC(C)CNC(=O)C(N)Cc1ccccc1,CC(C)C[N-]C(=O)C(N)Cc1ccccc1,354.5
methoxy,COCNC(=O)C(N)Cc1ccccc1,COC[N-]C(=O)C(N)Cc1ccccc1,354.5
amino,NCNC(=O)C(N)Cc1ccccc1,NC[N-]C(=O)C(N)Cc1ccccc1,354.5
cyclopropyl,NC(Cc1ccccc1)C(=O)NCC1CC1,NC(Cc1ccccc1)C(=O)[N-]CC1CC1,354.8
methyl,CCNC(=O)C(N)Cc1ccccc1,CC[N-]C(=O)C(N)Cc1ccccc1,355.1
ethyl,CCCNC(=O)C(N)Cc1ccccc1,CCC[N-]C(=O)C(N)Cc1ccccc1,355.4
H,CNC(=O)C(N)Cc1ccccc1,C[N-]C(=O)C(N)Cc1ccccc1,356.2